**Vibrations of C[C@H](C1NCCCN1)[C@]12CCC[C@@H]1C[C@H](NCc1cncnc1)N2, C18H30N6 (computed, gas phase, harmonic)**

Vibrational wavenumbers, cm⁻¹: 19, 31, 44, 59, 64, 85, 97, 125, 164, 175, 200, 214, 218, 225, 258, 262, 281, 286, 311, 323, 333, 371, 390, 402, 411, 459, 474, 485, 499, 531, 537, 583, 594, 606, 617, 634, 639, 702, 742, 744, 772, 781, 790, 796, 812, 845, 864, 875, 884, 890, 902, 911, 930, 956, 960, 964, 975, 989, 993, 1002, 1011, 1013, 1021, 1041, 1043, 1063, 1067, 1080, 1095, 1115, 1125, 1127, 1142, 1147, 1154, 1165, 1182, 1192, 1196, 1201, 1209, 1216, 1220, 1224, 1247, 1254, 1259, 1270, 1272, 1283, 1302, 1307, 1317, 1330, 1334, 1357, 1362, 1364, 1371, 1372, 1379, 1384, 1391, 1393, 1404, 1409, 1424, 1442, 1470, 1471, 1475, 1478, 1481, 1491, 1492, 1494, 1496, 1501, 1503, 1508, 1513, 1522, 1527, 1533, 1610, 1634, 2915, 2956, 2985, 3014, 3018, 3022, 3038, 3050, 3057, 3061, 3062, 3065, 3066, 3070, 3072, 3081, 3089, 3096, 3100, 3110, 3122, 3132, 3133, 3162, 3187, 3196, 3490, 3493, 3515, 3545
Zero-point energy: 1271 kJ/mol
Entropy at 298.15 K (vibrations below 60 cm^-1 counted as 60): 627.9 J/(mol K)
Rotational constants (GHz): 0.307, 0.219, 0.171